Computed positions (Å) and forces (eV/Å, ±0.009), distorted molecules. Atoms in the order of the SMILES, hydrogens last

**COC(=O)CBCO**

Energy above the relaxed shape: 1.01 eV

Positions:
C1 -1.95 0.66 -2.07
O2 -0.63 0.16 -1.82
C3 -0.44 -0.29 -0.64
O4 -1.29 -0.27 0.24
C5 0.96 -0.76 -0.36
B6 1.66 0.23 0.66
C7 1.16 0.17 2.19
O8 0.16 -0.78 2.55
H9 -1.91 0.97 -3.20
H10 -2.66 -0.24 -1.93
H11 -2.13 1.51 -1.47
H12 1.53 -0.81 -1.37
H13 0.87 -1.78 0.05
H14 2.55 0.92 0.33
H15 0.92 1.16 2.39
H16 2.12 -0.12 2.82
H17 -0.45 -0.72 1.93

Forces:
C1 -0.50 -1.80 -3.00
O2 -0.34 1.00 -2.50
C3 0.63 -0.87 3.38
O4 -0.10 0.01 -0.44
C5 1.14 0.01 -2.31
B6 -0.90 -1.50 1.03
C7 2.66 -2.37 -0.44
O8 5.22 0.13 4.59
H9 -0.21 -0.63 2.20
H10 0.87 1.94 -0.10
H11 -0.46 0.45 0.68
H12 -0.96 -0.04 1.71
H13 0.11 0.34 0.09
H14 0.22 0.43 -0.03
H15 -0.58 1.82 1.07
H16 -1.70 0.80 -1.05
H17 -5.11 0.29 -4.86

**C=C(C)/C=C\CB(O)O**

Energy above the relaxed shape: 0.29 eV

Positions:
C1 0.37 -0.72 -1.57
C2 0.80 -1.26 -0.42
C3 1.96 -2.19 -0.35
C4 0.11 -1.06 0.86
C5 -0.36 0.14 1.41
C6 -0.23 1.48 0.74
B7 -1.60 1.89 0.05
O8 -2.58 1.04 -0.31
O9 -1.82 3.17 -0.36
H10 -0.48 -0.08 -1.68
H11 0.91 -0.87 -2.48
H12 2.69 -1.85 0.31
H13 1.64 -3.19 0.01
H14 2.39 -2.35 -1.36
H15 0.01 -1.97 1.49
H16 -0.80 0.04 2.38
H17 0.01 2.23 1.47
H18 0.51 1.47 -0.01
H19 -2.36 0.17 0.03
H20 -1.14 3.79 -0.11

Forces:
C1 0.22 0.30 -0.49
C2 -0.45 -0.01 0.51
C3 -1.18 -1.33 -1.98
C4 -1.05 1.71 1.50
C5 1.56 -2.58 -1.58
C6 -1.81 -0.51 1.26
B7 0.53 0.81 -0.45
O8 -0.20 -0.78 0.26
O9 -0.20 0.38 -0.02
H10 -0.22 0.00 0.36
H11 0.23 -0.23 -0.22
H12 1.50 0.73 1.21
H13 0.04 0.37 -0.10
H14 -0.09 0.14 0.65
H15 0.03 0.57 -0.39
H16 -0.19 0.30 0.27
H17 0.22 0.31 0.31
H18 1.10 -0.07 -1.03
H19 -0.17 -0.11 -0.13
H20 0.12 -0.01 0.04